Distorted molecules, calculated positions (Å) and forces (kcal/mol/Å, ±0.2). Atoms in the order of the SMILES, hydrogens last

**O=c1cc(-c2ccccc2)oc2ccccc12**

Energy above the relaxed shape: 160.6 kcal/mol

atom x y z Fx Fy Fz
O1 3.529 1.207 -0.143 -87.2 -40.6 16.7
C2 2.260 0.931 0.004 103.8 93.1 -28.0
C3 1.648 -0.302 -0.264 58.1 -106.6 17.5
C4 0.352 -0.551 -0.147 -70.7 25.8 6.1
C5 -0.460 -1.827 -0.237 366.7 93.7 -32.4
C6 0.244 -2.929 -0.504 87.2 -134.1 -7.9
C7 -0.386 -4.164 -0.514 -20.2 -47.2 -60.0
C8 -1.876 -4.282 -0.629 244.9 423.4 49.8
C9 -2.462 -3.058 -0.269 33.0 -13.1 -25.6
C10 -1.621 -1.814 -0.086 -449.8 -57.0 21.3
O11 -0.569 0.484 0.084 23.3 -6.7 0.9
C12 -0.084 1.715 0.329 69.1 69.6 4.4
C13 -0.959 2.792 0.617 26.8 -38.6 -20.9
C14 -0.508 4.081 0.755 -31.1 97.0 -14.0
C15 0.833 4.531 0.575 68.9 -69.2 43.3
C16 1.850 3.425 0.439 -194.6 -16.7 -3.5
C17 1.363 2.069 0.251 -57.6 -3.0 14.0
H18 2.352 -1.279 -0.259 -36.7 60.0 -10.3
H19 1.389 -3.016 -0.618 -48.1 16.0 6.3
H20 0.204 -5.121 -0.806 -19.3 42.6 19.8
H21 -2.222 -5.048 -0.587 -177.8 -363.8 2.6
H22 -3.536 -3.089 -0.332 -6.6 20.7 11.2
H23 -2.286 -0.973 -0.027 9.9 11.8 11.5
H24 -1.970 2.523 0.552 -33.5 3.7 7.2
H25 -1.348 5.001 0.811 51.8 -64.1 4.1
H26 1.271 5.487 1.001 -26.5 -21.3 -27.5
H27 2.821 3.413 0.327 116.4 24.5 -6.4

Bond to hydrogen, length, relaxed length, force on H away from its neighbour:
C3–H18 1.204 1.077 -70.2
C6–H19 1.154 1.080 -49.6
C7–H20 1.162 1.082 -49.9
C8–H21 0.842 1.080 404.4
C9–H22 1.076 1.081 5.3
C10–H23 1.074 1.078 3.7
C13–H24 1.048 1.081 30.9
C14–H25 1.247 1.082 -82.0
C15–H26 1.135 1.080 -38.5
C16–H27 0.978 1.081 116.1

**CCCP(C)(C)=O**

Energy above the relaxed shape: 103.5 kcal/mol

atom x y z Fx Fy Fz
C1 2.819 0.816 -0.402 -16.0 -101.6 95.5
C2 1.350 0.895 -0.093 -21.6 108.2 75.7
C3 0.521 -0.314 0.118 81.9 -90.6 -96.5
P4 -1.126 -0.168 0.670 -55.2 -83.8 -154.3
C5 -1.778 -1.966 0.599 128.7 50.9 94.4
C6 -2.014 0.506 -0.953 -27.7 196.1 364.3
O7 -1.375 0.507 1.881 -13.4 57.4 87.2
H8 3.341 1.670 -0.324 28.8 77.3 -1.4
H9 3.348 0.163 0.461 -24.4 20.0 -49.8
H10 2.915 0.384 -1.333 17.2 -25.4 -45.3
H11 0.972 1.735 -0.765 -8.4 -35.2 11.8
H12 1.161 1.383 0.990 23.4 -7.1 -48.4
H13 1.110 -1.093 0.648 -8.2 19.5 21.7
H14 0.742 -0.980 -0.924 -42.2 34.8 42.9
H15 -1.205 -2.395 1.596 -22.6 11.3 -63.2
H16 -1.428 -2.315 -0.317 1.4 -28.7 -29.5
H17 -2.730 -1.999 0.909 -84.7 -3.4 4.4
H18 -1.712 1.598 -1.102 2.9 -24.6 13.8
H19 -3.024 0.687 -0.616 -13.0 -15.4 -8.8
H20 -1.866 0.189 -1.738 53.2 -159.7 -314.5

Bond to hydrogen, length, relaxed length, force on H away from its neighbour:
C1–H8 1.004 1.089 80.6
C1–H9 1.205 1.090 -57.2
C1–H10 1.031 1.091 53.2
C2–H11 1.140 1.091 -30.1
C2–H12 1.203 1.091 -50.1
C3–H13 1.111 1.094 -7.7
C3–H14 1.256 1.093 -61.5
C5–H15 1.227 1.089 -65.8
C5–H16 1.041 1.089 36.1
C5–H17 1.002 1.088 82.0
C6–H18 1.143 1.090 -24.5
C6–H19 1.080 1.088 6.8
C6–H20 0.859 1.090 355.3

**O=[N+]([O-])N1CCN(c2ccccc2)CC1**

Energy above the relaxed shape: 3.4 kcal/mol

atom x y z Fx Fy Fz
O1 2.537 1.057 -3.267 0.3 -0.1 0.1
N2 2.574 0.074 -2.545 -0.9 0.3 0.1
O3 3.570 -0.573 -2.270 0.3 -0.2 -0.1
N4 1.361 -0.382 -2.034 0.1 -0.4 -0.2
C5 0.327 0.649 -1.955 0.8 2.5 2.1
C6 -0.990 -0.015 -1.580 21.1 51.7 57.8
N7 -0.887 -0.778 -0.345 -0.2 0.3 2.6
C8 -0.944 -0.071 0.872 0.5 -0.5 -0.5
C9 -1.890 0.951 1.043 0.4 -0.4 0.2
C10 -2.008 1.620 2.251 -0.1 0.4 0.6
C11 -1.197 1.291 3.333 -0.1 -0.1 -0.5
C12 -0.264 0.277 3.177 0.0 0.6 0.8
C13 -0.129 -0.393 1.966 -0.1 -0.2 -0.2
C14 0.132 -1.797 -0.510 -0.5 0.0 -0.5
C15 1.503 -1.225 -0.846 0.5 0.6 0.1
H16 0.598 1.403 -1.206 0.1 -0.4 -0.8
H17 0.247 1.132 -2.923 0.2 0.0 -0.3
H18 -1.758 0.746 -1.502 0.8 0.6 1.0
H19 -1.262 -0.649 -2.309 -23.0 -54.1 -61.9
H20 -2.565 1.207 0.240 0.0 0.0 -0.2
H21 -2.752 2.398 2.348 0.1 -0.1 0.0
H22 -1.294 1.813 4.274 0.0 0.0 -0.1
H23 0.380 0.002 4.001 -0.1 -0.1 -0.2
H24 0.621 -1.164 1.890 0.0 -0.1 -0.2
H25 0.194 -2.417 0.380 0.0 -0.2 0.2
H26 -0.186 -2.441 -1.332 0.1 0.1 0.2
H27 2.203 -2.022 -1.070 0.0 -0.2 -0.1
H28 1.899 -0.635 -0.014 0.0 -0.1 0.0

Bond to hydrogen, length, relaxed length, force on H away from its neighbour:
C5–H16 1.097 1.097 -0.8
C5–H17 1.085 1.085 0.3
C6–H18 1.084 1.084 -0.1
C6–H19 1.004 1.091 85.4
C9–H20 1.080 1.080 0.1
C10–H21 1.081 1.081 -0.1
C11–H22 1.080 1.080 -0.1
C12–H23 1.081 1.081 -0.2
C13–H24 1.078 1.078 0.1
C14–H25 1.086 1.086 0.3
C14–H26 1.092 1.092 -0.2
C15–H27 1.084 1.084 0.2
C15–H28 1.094 1.094 -0.1

**C=C[C@@H](SC)S/C=C\c1ccc([N+](=O)[O-])cc1**

Energy above the relaxed shape: 246.2 kcal/mol

atom x y z Fx Fy Fz
C1 1.721 -3.853 -1.121 228.1 -23.6 -38.8
C2 0.637 -3.610 -0.586 114.1 114.3 236.8
C3 0.421 -3.001 0.818 132.9 98.7 -86.5
S4 2.004 -3.148 1.679 2.0 8.9 45.6
C5 1.480 -2.653 3.596 163.2 101.0 -70.7
S6 -0.145 -1.183 0.785 -56.4 -71.2 36.3
C7 1.034 -0.543 -0.124 160.8 -25.2 -12.5
C8 1.095 0.681 -0.647 100.6 -33.5 -37.8
C9 -0.048 1.428 -0.713 -78.0 180.7 -105.0
C10 -1.222 1.649 0.028 54.4 -140.3 124.1
C11 -2.335 2.482 0.089 65.9 -1.5 -49.0
C12 -2.198 3.420 -0.844 100.8 47.5 -143.0
N13 -3.151 4.315 -1.187 -111.5 219.4 28.5
O14 -3.020 5.458 -1.938 38.0 -106.7 7.8
O15 -4.141 4.517 -0.409 18.1 -66.2 -8.0
C16 -0.928 3.630 -1.907 -43.2 -206.6 166.3
C17 -0.026 2.505 -1.816 -2.0 74.8 -10.9
H18 2.858 -3.776 -0.717 -70.3 4.6 -8.1
H19 1.804 -4.189 -2.109 -8.9 -16.0 -30.1
H20 -0.072 -3.787 -1.071 -261.4 -53.3 -158.9
H21 -0.156 -3.661 1.169 -126.1 -90.9 85.2
H22 1.162 -1.623 3.413 -4.3 -7.8 12.8
H23 2.536 -2.664 4.167 -66.3 -10.1 -26.7
H24 0.794 -3.324 3.664 -94.3 -93.5 38.8
H25 2.198 -1.038 -0.107 -82.7 13.3 2.9
H26 2.312 0.905 -1.297 -102.3 -2.7 47.2
H27 -1.120 0.855 0.955 -20.9 49.8 -43.4
H28 -3.084 2.543 0.791 -34.2 -11.8 32.7
H29 -0.842 4.381 -2.534 -0.4 80.9 -64.9
H30 0.820 2.756 -2.547 -15.8 -32.9 29.1

Bond to hydrogen, length, relaxed length, force on H away from its neighbour:
C1–H18 1.209 1.081 -68.5
C1–H19 1.047 1.079 32.8
C2–H20 0.877 1.084 309.9
C3–H21 0.944 1.092 172.3
C5–H22 1.093 1.088 -8.2
C5–H23 1.201 1.087 -70.9
C5–H24 0.962 1.088 135.2
C7–H25 1.265 1.084 -81.3
C8–H26 1.398 1.083 -111.5
C10–H27 1.225 1.079 -66.9
C11–H28 1.028 1.078 46.5
C16–H29 0.982 1.078 103.3
C17–H30 1.146 1.082 -37.4

**CP(C)/C=C/Cc1ccc(C#N)cc1**

Energy above the relaxed shape: 10.3 kcal/mol

atom x y z Fx Fy Fz
C1 1.224 -2.674 -2.170 -6.0 20.4 51.2
P2 1.433 -0.922 -2.689 -7.8 -12.0 -36.8
C3 -0.219 -0.774 -3.578 32.6 19.7 8.5
C4 0.996 -0.094 -1.200 35.2 44.2 37.7
C5 1.802 0.873 -0.656 6.3 -19.8 -37.5
C6 1.605 1.627 0.622 -29.2 9.3 -8.5
C7 0.337 1.243 1.332 1.0 -30.1 29.4
C8 0.361 0.146 2.279 15.7 58.2 -46.3
C9 -0.800 -0.160 2.909 3.3 -58.2 41.1
C10 -2.006 0.440 2.652 -10.1 22.8 -1.9
C11 -3.196 0.071 3.365 28.0 3.8 -20.3
N12 -4.159 -0.269 3.887 -25.7 -7.2 16.0
C13 -2.023 1.498 1.750 -28.2 -8.0 2.9
C14 -0.884 1.884 1.108 34.1 15.8 -26.3
H15 0.264 -2.787 -1.620 11.0 -1.8 -9.1
H16 2.029 -2.955 -1.478 -3.4 3.5 -2.8
H17 1.270 -3.341 -2.971 -1.6 -20.6 -32.7
H18 -0.353 0.255 -3.878 1.5 7.8 -3.9
H19 -1.014 -1.000 -2.914 -18.7 -12.9 12.3
H20 -0.213 -1.375 -4.460 -2.7 -12.9 -11.0
H21 0.133 -0.364 -0.644 -20.9 -7.9 8.7
H22 2.719 1.151 -1.235 -17.9 -6.0 12.5
H23 1.572 2.708 0.410 3.0 -6.5 -0.6
H24 2.432 1.462 1.279 15.7 -2.5 8.3
H25 1.316 -0.323 2.482 -6.0 -4.1 2.4
H26 -0.779 -0.986 3.634 -2.2 9.8 -5.8
H27 -2.963 1.959 1.512 -4.6 6.1 0.7
H28 -0.903 2.704 0.369 -2.5 -10.9 11.8

Bond to hydrogen, length, relaxed length, force on H away from its neighbour:
C1–H15 1.112 1.090 -13.8
C1–H16 1.098 1.090 -5.2
C1–H17 1.043 1.089 38.2
C3–H18 1.080 1.088 8.3
C3–H19 1.060 1.091 24.5
C3–H20 1.067 1.090 16.3
C4–H21 1.062 1.089 23.6
C5–H22 1.120 1.087 -22.6
C6–H23 1.102 1.092 -6.4
C6–H24 1.069 1.093 17.6
C8–H25 1.083 1.082 -3.1
C9–H26 1.099 1.081 -11.2
C13–H27 1.074 1.080 6.5
C14–H28 1.104 1.082 -16.0

**Nc1ccc(-c2ccc([SiH3])s2)cc1**

Energy above the relaxed shape: 42.7 kcal/mol

atom x y z Fx Fy Fz
N1 -0.712 -1.052 4.713 66.2 33.7 56.9
C2 -0.511 -0.770 3.366 -27.4 -42.1 -27.3
C3 -1.204 -1.578 2.432 44.0 68.0 -25.0
C4 -1.037 -1.164 1.055 -68.5 -111.5 33.4
C5 -0.293 -0.184 0.628 99.7 93.5 24.0
C6 -0.057 0.138 -0.752 20.0 -3.1 14.2
C7 -0.906 -0.188 -1.693 -40.4 20.6 -128.0
C8 -0.468 0.305 -3.100 -53.1 -33.2 52.3
C9 0.727 0.901 -3.021 28.0 13.2 -12.7
Si10 1.665 1.563 -4.501 -4.3 -97.3 -13.7
S11 1.367 0.895 -1.400 -2.0 2.8 -1.5
C12 0.479 0.571 1.617 -10.1 15.4 -94.9
C13 0.324 0.286 2.875 -2.0 4.2 149.3
H14 0.127 -0.656 5.337 -62.5 -34.5 -39.2
H15 -1.015 -2.001 4.991 12.5 24.5 -12.7
H16 -1.791 -2.412 2.733 -8.5 -10.1 0.4
H17 -1.478 -1.828 0.296 -0.6 8.7 9.0
H18 -1.926 -0.540 -1.581 7.1 -4.6 7.6
H19 -1.118 0.231 -4.008 19.3 -0.1 22.6
H20 2.885 0.604 -4.736 -21.8 22.2 3.5
H21 0.789 1.434 -5.714 4.6 4.8 10.4
H22 2.091 2.813 -4.246 23.4 68.8 8.8
H23 1.115 1.427 1.328 -10.9 -15.7 -0.4
H24 0.787 0.949 3.712 -12.8 -28.3 -37.0

Bond to hydrogen, length, relaxed length, force on H away from its neighbour:
N1–H14 1.118 1.007 -81.0
N1–H15 1.034 1.006 -29.6
C3–H16 1.063 1.082 12.7
C4–H17 1.101 1.082 -11.2
C7–H18 1.085 1.080 -4.4
C8–H19 1.119 1.080 -29.5
Si10–H20 1.569 1.476 -31.0
Si10–H21 1.502 1.475 -11.5
Si10–H22 1.345 1.475 73.0
C12–H23 1.105 1.082 -18.3
C13–H24 1.164 1.083 -47.8